Acidities of CC(=O)OCC(C)(C)C(=O)O (computed, gas phase, 298.15 K, ±2 kJ/mol):

ion formed: atom, deprotonation enthalpy (kJ/mol)
CC(=O)OCC(C)(C)C(=O)[O-]: O, 1416